## Bond strengths (calculated, isolated molecules, 298.15 K, ±1.6 kJ/mol)

### C[N+](C)([O-])CC[N+](=O)[O-]

| bond | radicals formed | bond dissociation enthalpy (kJ/mol) |
| --- | --- | --- |
| C-C | [CH2][N+](C)(C)[O-] + [CH2][N+](=O)[O-] | 383 |
| C-H | [CH2][N+](C)([O-])CC[N+](=O)[O-] + hydrogen atom ([H]) | 432 |
| C-H | C[N+](C)([O-])[CH]C[N+](=O)[O-] + hydrogen atom ([H]) | 420 |
| C-H | C[N+](C)([O-])C[CH][N+](=O)[O-] + hydrogen atom ([H]) | 411 |
| C-N | [CH2]C[N+](C)(C)[O-] + O=[N+][O-] | 258 |

### dihydroxyborylacetylene (C#CB(O)O)

| bond | radicals formed | bond dissociation enthalpy (kJ/mol) |
| --- | --- | --- |
| C-B | [C]#C + O[B]O | 602 |
| B-O | C#C[B]O + hydroxyl radical ([OH]) | 619 |
| C-H | [C]#CB(O)O + hydrogen atom ([H]) | 553 |
| O-H | C#CB([O])O + hydrogen atom ([H]) | 490 |

### bromoacetylene (C#CBr)

| bond | radicals formed | bond dissociation enthalpy (kJ/mol) |
| --- | --- | --- |
| C-Br | [C]#C + bromine atom ([Br]) | 399 |
| C-H | [C]#CBr + hydrogen atom ([H]) | 553 |

### propyne (C#CC)

| bond | radicals formed | bond dissociation enthalpy (kJ/mol) |
| --- | --- | --- |
| C-C | [C]#C + methyl radical ([CH3]) | 528 |
| C-H | [C]#CC + hydrogen atom ([H]) | 558 |
| C-H | C#C[CH2] + hydrogen atom ([H]) | 383 |

### ethynylacetylene (C#CC#C)

| bond | radicals formed | bond dissociation enthalpy (kJ/mol) |
| --- | --- | --- |
| C-C | [C]#C + [C]#C | 676 |
| C-H | [C]#CC#C + hydrogen atom ([H]) | 553 |